Computed conformers (isolated molecules, atoms numbered as in the SMILES, hydrogens last, ±0.004 eV):

NS(=O)(=O)CS(=O)(=O)[C@@H]1CN[C@H]2C[C@H]21:

| conformer | shape | energy above the lowest (eV) |
| --- | --- | --- |
| 1 | H15-N1-S2-O3 164°; N1-S2-C5-S6 60°; S2-C5-S6-O7 -13°; C5-S6-C9-C10 56°; hydrogen bond N1-H···O7 2.28 Å | 0.000 |
| 2 | H15-N1-S2-O3 -31°; N1-S2-C5-S6 -57°; S2-C5-S6-O7 5°; C5-S6-C9-C10 47°; hydrogen bond N1-H···O7 2.29 Å | 0.041 |
| 3 | H15-N1-S2-O3 -102°; N1-S2-C5-S6 69°; S2-C5-S6-O7 -37°; C5-S6-C9-C10 60° | 0.109 |
| 4 | H15-N1-S2-O3 -58°; N1-S2-C5-S6 -64°; S2-C5-S6-O7 50°; C5-S6-C9-C10 60°; hydrogen bond N1-H···O7 2.15 Å | 0.113 |

NS(=O)(=O)CS(=O)(=O)c1ccccc1:

| conformer | shape | energy above the lowest (eV) |
| --- | --- | --- |
| 1 | H15-N1-S2-O3 -58°; N1-S2-C5-S6 -63°; S2-C5-S6-O7 165°; C5-S6-C9-C10 95°; hydrogen bond N1-H···O8 2.14 Å | 0.000 |
| 2 | H15-N1-S2-O3 -99°; N1-S2-C5-S6 68°; S2-C5-S6-O7 -164°; C5-S6-C9-C10 86°; hydrogen bond N1-H···O8 2.29 Å | 0.057 |
| 3 | H15-N1-S2-O3 -37°; N1-S2-C5-S6 64°; S2-C5-S6-O7 -51°; C5-S6-C9-C10 91°; hydrogen bond N1-H···O7 2.19 Å | 0.149 |
| 4 | H15-N1-S2-O3 142°; N1-S2-C5-S6 77°; S2-C5-S6-O7 -160°; C5-S6-C9-C10 94° | 0.166 |
| 5 | H15-N1-S2-O3 163°; N1-S2-C5-S6 71°; S2-C5-S6-O7 -45°; C5-S6-C9-C10 88° | 0.178 |

NS(=O)(=O)CS(=O)(=O)c1nnno1:

| conformer | shape | energy above the lowest (eV) |
| --- | --- | --- |
| 1 | H14-N1-S2-O3 -155°; N1-S2-C5-S6 -71°; S2-C5-S6-O7 40°; C5-S6-C9-N10 -43° | 0.000 |
| 2 | H14-N1-S2-O3 -11°; N1-S2-C5-S6 -42°; S2-C5-S6-O7 -167°; C5-S6-C9-N10 37° | 0.079 |
| 3 | H14-N1-S2-O3 -7°; N1-S2-C5-S6 -163°; S2-C5-S6-O7 -42°; C5-S6-C9-N10 45° | 0.118 |
| 4 | H14-N1-S2-O3 -115°; N1-S2-C5-S6 72°; S2-C5-S6-O7 -45°; C5-S6-C9-N10 2° | 0.123 |
| 5 | H14-N1-S2-O3 0°; N1-S2-C5-S6 167°; S2-C5-S6-O7 46°; C5-S6-C9-N10 138° | 0.176 |

17
NS(=O)(=O)CS(=O)(=O)c1nnno1 conformer 1, 0.000 eV
N -1.1409 2.0773 1.1288
S -1.5428 0.7121 0.3523
O -2.8736 0.3905 0.7363
O -1.1358 0.7596 -1.0136
C -0.4809 -0.5000 1.1237
S 1.2305 -0.3102 0.6797
O 1.5744 1.0698 0.6286
O 1.9871 -1.2453 1.4367
C 1.1967 -0.9086 -1.0039
N 0.5603 -1.9622 -1.3955
N 0.8567 -2.0183 -2.7443
N 1.6034 -1.0897 -3.1033
O 1.8716 -0.2861 -1.9410
H -0.4207 2.6191 0.6743
H -1.9514 2.5917 1.4380
H -0.5294 -0.4120 2.2073
H -0.8051 -1.4875 0.7958

17
NS(=O)(=O)CS(=O)(=O)c1nnno1 conformer 2, 0.079 eV
N -0.8339 -1.2279 -0.9287
S -1.7651 -0.9090 0.3778
O -2.9618 -0.2938 -0.0836
O -1.7642 -2.0319 1.2465
C -0.8423 0.3878 1.2004
S 0.9189 0.1539 1.2453
O 1.4568 1.0837 2.1762
O 1.2500 -1.2272 1.2747
C 1.3620 0.7601 -0.3817
N 0.8087 1.7595 -0.9867
N 1.5206 1.8403 -2.1694
N 2.4104 0.9745 -2.2469
O 2.3488 0.1949 -1.0377
H -1.3457 -1.0985 -1.7897
H -0.3605 -2.1180 -0.8548
H -1.1642 0.4080 2.2415
H -1.0385 1.3434 0.7169

17
NS(=O)(=O)CS(=O)(=O)c1nnno1 conformer 3, 0.118 eV
N 2.1940 0.8634 1.4647
S 0.6820 1.1757 0.9428
O 0.0863 2.0889 1.8519
O 0.7175 1.3943 -0.4659
C -0.0978 -0.4201 1.1745
S -1.6143 -0.5872 0.2570
O -2.3799 0.6039 0.3313
O -2.1537 -1.8643 0.5734
C -0.9604 -0.7050 -1.4046
N 0.0533 -1.4318 -1.7441
N 0.1635 -1.1953 -3.1008
N -0.7104 -0.4104 -3.5150
O -1.5150 -0.0368 -2.3880
H 2.4583 1.4504 2.2416
H 2.8708 0.8326 0.7164
H -0.3661 -0.5473 2.2221
H 0.5720 -1.2109 0.8427

17
NS(=O)(=O)CS(=O)(=O)c1nnno1 conformer 4, 0.123 eV
N 2.0279 1.6515 -0.3701
S 0.5716 1.9723 -1.0115
O -0.1527 2.9018 -0.2161
O 0.7688 2.1526 -2.4087
C -0.2757 0.4032 -0.8439
S -0.7093 0.0717 0.8545
O 0.4024 0.3599 1.6974
O -2.0149 0.5510 1.1344
C -0.8329 -1.7133 0.7950
N -0.6022 -2.4660 -0.2313
N -0.8483 -3.7397 0.2568
N -1.1886 -3.7333 1.4501
O -1.1982 -2.3539 1.8808
H 2.7770 1.9764 -0.9623
H 2.1091 1.8888 0.6078
H -1.1976 0.4707 -1.4179
H 0.3635 -0.3937 -1.2150

NS(=O)(=O)CSc1ccc2ncccc2c1:

| conformer | shape | energy above the lowest (eV) |
| --- | --- | --- |
| 1 | H17-N1-S2-O3 -140°; N1-S2-C5-S6 -55°; S2-C5-S6-C7 -106°; C5-S6-C7-C8 54° | 0.000 |
| 2 | H17-N1-S2-O3 -6°; N1-S2-C5-S6 -63°; S2-C5-S6-C7 -90°; C5-S6-C7-C8 -81° | 0.002 |
| 3 | H17-N1-S2-O3 -12°; N1-S2-C5-S6 -81°; S2-C5-S6-C7 63°; C5-S6-C7-C8 71° | 0.040 |
| 4 | H17-N1-S2-O3 132°; N1-S2-C5-S6 176°; S2-C5-S6-C7 -86°; C5-S6-C7-C8 -75° | 0.040 |
| 5 | H17-N1-S2-O3 11°; N1-S2-C5-S6 82°; S2-C5-S6-C7 -61°; C5-S6-C7-C8 100° | 0.056 |

NS(=O)(=O)CSc1cccc(C(F)F)c1:

| conformer | shape | energy above the lowest (eV) |
| --- | --- | --- |
| 1 | H16-N1-S2-O3 10°; N1-S2-C5-S6 61°; S2-C5-S6-C7 86°; C5-S6-C7-C8 80°; C10-C11-C12-F13 25° | 0.000 |
| 2 | H16-N1-S2-O3 -121°; N1-S2-C5-S6 61°; S2-C5-S6-C7 90°; C5-S6-C7-C8 -97°; C10-C11-C12-F13 150° | 0.014 |
| 3 | H16-N1-S2-O3 -3°; N1-S2-C5-S6 179°; S2-C5-S6-C7 -86°; C5-S6-C7-C8 -81°; C10-C11-C12-F13 -135° | 0.050 |
| 4 | H16-N1-S2-O3 8°; N1-S2-C5-S6 83°; S2-C5-S6-C7 -60°; C5-S6-C7-C8 106°; C10-C11-C12-F13 -33° | 0.055 |
| 5 | H16-N1-S2-O3 -123°; N1-S2-C5-S6 72°; S2-C5-S6-C7 -77°; C5-S6-C7-C8 -69°; C10-C11-C12-F13 137° | 0.055 |

NS(=O)(=O)CSc1ncno1:

| conformer | shape | energy above the lowest (eV) |
| --- | --- | --- |
| 1 | H12-N1-S2-O3 57°; N1-S2-C5-S6 -56°; S2-C5-S6-C7 95°; C5-S6-C7-N8 -7° | 0.000 |
| 2 | H12-N1-S2-O3 137°; N1-S2-C5-S6 -58°; S2-C5-S6-C7 100°; C5-S6-C7-N8 8° | 0.023 |
| 3 | H12-N1-S2-O3 2°; N1-S2-C5-S6 61°; S2-C5-S6-C7 90°; C5-S6-C7-N8 16° | 0.036 |
| 4 | H12-N1-S2-O3 136°; N1-S2-C5-S6 -56°; S2-C5-S6-C7 90°; C5-S6-C7-N8 -165° | 0.065 |
| 5 | H12-N1-S2-O3 64°; N1-S2-C5-S6 103°; S2-C5-S6-C7 -74°; C5-S6-C7-N8 6°; hydrogen bond N1-H···N8 2.11 Å | 0.066 |

16
NS(=O)(=O)CSc1ncno1 conformer 1, 0.000 eV
N -0.7872 1.7099 0.7078
S -2.0859 0.8490 0.2529
O -2.8024 0.4839 1.4269
O -2.6905 1.5603 -0.8219
C -1.4810 -0.7040 -0.4062
S -0.2958 -0.5270 -1.7445
C 1.1617 -0.6217 -0.8090
N 1.3224 -0.6506 0.4814
C 2.6920 -0.7373 0.5757
N 3.3343 -0.7491 -0.5524
O 2.2970 -0.6724 -1.5053
H -0.1833 1.2229 1.3562
H -0.2954 2.1194 -0.0730
H -1.0470 -1.2828 0.4048
H -2.3571 -1.2108 -0.8066
H 3.2181 -0.7898 1.5131

16
NS(=O)(=O)CSc1ncno1 conformer 2, 0.023 eV
N -1.4240 -0.1422 1.2695
S -0.4525 -1.3824 1.6925
O -1.1556 -2.5934 1.4240
O 0.1270 -1.1055 2.9658
C 0.8874 -1.2749 0.5214
S 0.3352 -1.3666 -1.1840
C 0.3678 0.3314 -1.5428
N 0.8305 1.3202 -0.8411
C 0.5817 2.3781 -1.6810
N 0.0151 2.0814 -2.8118
O -0.1385 0.6819 -2.7258
H -1.4151 0.6093 1.9415
H -2.3443 -0.4499 0.9959
H 1.5212 -2.1351 0.7269
H 1.4308 -0.3484 0.6876
H 0.8332 3.3960 -1.4385

16
NS(=O)(=O)CSc1ncno1 conformer 3, 0.036 eV
N 2.1779 -1.9016 -0.1339
S 1.8620 -0.3048 0.0651
O 1.2219 -0.1216 1.3244
O 3.0336 0.4174 -0.3101
C 0.6615 0.0039 -1.2165
S -0.8364 -0.9619 -1.0110
C -1.7222 0.1706 -0.0344
N -1.4974 1.4305 0.1680
C -2.5509 1.7560 0.9867
N -3.3712 0.7869 1.2637
O -2.8089 -0.3062 0.5726
H 1.8390 -2.4565 0.6379
H 3.1527 -2.0582 -0.3440
H 0.4291 1.0668 -1.1854
H 1.1168 -0.2655 -2.1655
H -2.7073 2.7442 1.3825

16
NS(=O)(=O)CSc1ncno1 conformer 4, 0.065 eV
N -1.2288 -1.0541 -0.7227
S -1.9117 0.3975 -1.0260
O -3.0679 0.5171 -0.2019
O -1.9565 0.5980 -2.4371
C -0.6991 1.5559 -0.4114
S -0.2654 1.2894 1.3101
C 1.0577 0.1826 1.1240
N 1.5530 -0.5400 2.0809
C 2.5852 -1.1692 1.4313
N 2.7228 -0.8765 0.1719
O 1.6882 0.0574 -0.0461
H -0.9474 -1.5351 -1.5632
H -1.7742 -1.6124 -0.0840
H 0.1736 1.5272 -1.0567
H -1.1760 2.5320 -0.4799
H 3.2465 -1.8701 1.9106